Distorted molecules, calculated positions (Å), relaxed positions (Å), forces (eV/Å, ±0.009) and work on the way back, half of force times distance (eV). Atoms in the order of the SMILES, hydrogens last

# N#CCC(=O)/C=C/[C@H](O)CF

atom	x (Å)	y (Å)	z (Å)	x0 (Å)	y0 (Å)	z0 (Å)	Fx (eV/Å)	Fy (eV/Å)	Fz (eV/Å)	work (eV)
N1	2.248	2.731	-1.567	2.248	2.731	-1.567	0.020	-0.028	-0.020	0.000
C2	2.604	1.681	-1.240	2.604	1.681	-1.240	-0.091	0.040	0.078	0.000
C3	3.022	0.353	-0.802	3.022	0.353	-0.802	-0.026	-0.448	0.727	0.000
C4	2.019	-0.286	0.161	2.019	-0.286	0.161	1.925	-2.881	5.770	0.000
O5	2.491	-0.893	1.393	2.412	-0.792	1.187	-2.746	3.594	-7.289	1.041
C6	0.598	-0.270	-0.256	0.598	-0.270	-0.256	0.934	-0.200	0.595	0.000
C7	-0.343	-0.744	0.563	-0.343	-0.744	0.563	-0.221	-0.113	0.175	0.000
C8	-1.798	-0.757	0.242	-1.798	-0.757	0.242	0.007	-0.009	-0.012	0.000
O9	-1.994	-0.364	-1.096	-1.994	-0.364	-1.096	0.029	0.006	-0.003	0.000
C10	-2.536	0.175	1.182	-2.536	0.175	1.182	-0.010	-0.012	0.019	0.000
F11	-3.889	0.114	0.872	-3.889	0.114	0.872	0.017	-0.006	-0.008	0.000
H12	3.987	0.405	-0.306	3.987	0.405	-0.306	0.042	0.009	-0.029	0.000
H13	3.115	-0.290	-1.680	3.115	-0.290	-1.680	-0.011	-0.029	0.028	0.000
H14	0.336	0.136	-1.223	0.336	0.136	-1.223	0.103	0.025	-0.012	0.000
H15	-0.045	-1.132	1.531	-0.045	-1.132	1.531	0.026	0.011	-0.015	0.000
H16	-2.182	-1.773	0.405	-2.182	-1.773	0.405	0.018	0.014	0.001	0.000
H17	-2.940	-0.267	-1.230	-2.940	-0.267	-1.230	-0.016	0.004	-0.011	0.000
H18	-2.204	1.201	1.033	-2.204	1.201	1.033	-0.002	0.020	0.002	0.000
H19	-2.412	-0.122	2.222	-2.412	-0.122	2.222	0.003	0.001	0.002	0.000

Sum of the work: 1.041 eV. Energy above the relaxed shape: 1.371 eV

# O=C(O)Cn1ccnn1

atom	x (Å)	y (Å)	z (Å)	x0 (Å)	y0 (Å)	z0 (Å)	Fx (eV/Å)	Fy (eV/Å)	Fz (eV/Å)	work (eV)
O1	0.482	-1.498	-1.534	0.311	-1.469	-1.475	-16.021	-8.230	-17.232	0.742
C2	1.015	-1.154	-0.718	1.208	-1.056	-0.798	15.627	9.764	14.062	1.424
O3	2.378	-1.377	-0.789	2.486	-1.458	-0.906	2.979	-3.698	-1.669	0.408
C4	0.945	0.090	0.217	1.083	-0.044	0.320	13.185	-9.073	2.490	1.646
N5	-0.159	0.507	0.456	-0.209	0.577	0.353	-10.143	7.993	-0.402	0.554
C6	-1.354	-0.015	0.563	-1.428	0.036	0.565	-4.294	4.072	0.044	0.263
C7	-2.315	1.125	0.459	-2.285	1.099	0.468	5.957	0.487	0.970	0.087
N8	-1.427	2.334	0.403	-1.562	2.221	0.204	-3.239	-2.342	-1.936	0.544
N9	-0.277	2.013	0.088	-0.305	1.903	0.132	0.551	-1.430	2.323	0.122
H10	2.555	-2.120	-1.630	2.512	-2.118	-1.611	-0.983	3.221	3.666	0.059
H11	1.154	-0.661	1.373	1.298	-0.549	1.262	0.503	1.650	-2.472	0.266
H12	1.967	0.713	0.173	1.818	0.745	0.185	-3.018	-1.029	-0.108	0.208
H13	-1.634	-0.994	0.851	-1.573	-1.015	0.732	0.248	-0.819	-0.072	0.020
H14	-3.324	1.371	0.561	-3.354	1.126	0.566	-1.351	-0.566	0.335	0.090

Sum of the work: 6.434 eV. Energy above the relaxed shape: 7.212 eV